## Geometry and vibrations of CC#CCC[C@H](Cl)S(C)(=O)=O, C7H11ClO2S (computed, gas phase, Å, at the energy minimum)

Frequencies (harmonic, cm-1): 2, 28, 42, 62, 130, 152, 176, 198, 214, 239, 276, 297, 332, 349, 376, 416, 504, 512, 554, 682, 712, 766, 811, 880, 963, 973, 981, 1041, 1058, 1060, 1101, 1166, 1182, 1199, 1211, 1255, 1316, 1352, 1370, 1383, 1394, 1421, 1458, 1464, 1485, 1488, 1493, 1494, 2317, 3050, 3056, 3061, 3066, 3097, 3104, 3123, 3125, 3126, 3168, 3190
Zero-point energy: 451.6 kJ/mol
Entropy at 298.15 K (vibrations below 60 cm^-1 counted as 60): 486.8 J/(mol K)
Rotational constants (GHz): 1.226, 0.473, 0.432

22
CC#CCC[C@H](Cl)S(C)(=O)=O
C -2.436 -2.179 2.217
C -1.621 -2.050 1.012
C -0.949 -1.968 0.013
C -0.104 -1.823 -1.172
C 0.970 -0.749 -0.988
C 0.371 0.611 -0.684
Cl -0.583 1.234 -2.047
S 1.706 1.753 -0.284
C 0.904 3.303 -0.034
O 2.572 1.861 -1.417
O 2.219 1.303 0.978
H -2.369 -3.188 2.617
H -3.481 -1.966 2.001
H -2.099 -1.487 2.986
H -0.722 -1.581 -2.037
H 0.389 -2.771 -1.387
H 1.616 -1.015 -0.150
H 1.584 -0.671 -1.884
H -0.284 0.571 0.186
H 0.476 3.647 -0.969
H 0.149 3.193 0.740
H 1.692 3.973 0.302